Enthalpies of isomers (calculated, isolated molecules, 298.15 K)

C17H30O3Si (±0.3 kcal/mol)

isomer	enthalpy above the lowest of these (kcal/mol)
COC(=O)[C@]1([Si](C)(C)C)C[C@H]2CCCC[C@H]2[C@@H]2CCO[C@@H]21	4.8
COC(=O)[C@]1([Si](C)(C)C)C[C@H]2CCCC[C@@H]2[C@@H]2CCO[C@@H]21	2.9
COC(=O)[C@]1([Si](C)(C)C)C[C@H]2CCCC[C@H]2[C@H]2CCO[C@H]21	0.9
COC(=O)[C@]1([Si](C)(C)C)C[C@H]2CCCC[C@@H]2[C@H]2CCO[C@@H]21	0.0

C7H6F3NO3S (±0.7 kcal/mol)

isomer	enthalpy above the lowest of these (kcal/mol)
CCOc1snc(C=O)c1OC(F)(F)F	19.6
CS(=O)(=O)c1ncccc1OC(F)(F)F	9.6
CS(=O)(=O)c1cccnc1OC(F)(F)F	2.0
CS(=O)(=O)c1ccc(OC(F)(F)F)nc1	0.0

C10H15FN4O4SSi (±0.3 kcal/mol)

isomer	enthalpy above the lowest of these (kcal/mol)
C[C@](F)(/C=N/O)N(C(=O)O)C(=O)c1nnc([Si](C)(C)C)s1	1.1
C[C@](F)(/C=N\O)N(C(=O)O)C(=O)c1nnc([Si](C)(C)C)s1	0.0

C7H9BrO4 (±0.5 kcal/mol)

isomer	enthalpy above the lowest of these (kcal/mol)
C=C[C@H](Br)OC(=O)COC(C)=O	10.9
C=C[C@H](Br)OC(=O)CCC(=O)O	0.0

C8H15F3 (±0.5 kcal/mol)

isomer	enthalpy above the lowest of these (kcal/mol)
CCCCCCCC(F)(F)F	4.0
CC(C)C(C)(C)CC(F)(F)F	3.8
CC(C)[C@H](C)CCC(F)(F)F	2.4
CC(C)CCCCC(F)(F)F	2.1
CC(C)C[C@H](C)CC(F)(F)F	2.1
CC(C)CC(C)(C)C(F)(F)F	1.9
C[C@H](CC(F)(F)F)C(C)(C)C	1.9
CC(C)CC[C@H](C)C(F)(F)F	1.4
C[C@H](CC(C)(C)C)C(F)(F)F	0.4
CC(C)(C)CCCC(F)(F)F	0.0

C16H24N2 (±0.3 kcal/mol)

isomer	enthalpy above the lowest of these (kcal/mol)
CC(C)(C)[C@H]1CCCC[C@@H]1/N=N/c1ccccc1	0.4
CC(C)(C)[C@H]1CCCC[C@H]1/N=N/c1ccccc1	0.0

C11H15F3N8O (±0.3 kcal/mol)

isomer	enthalpy above the lowest of these (kcal/mol)
Cc1nnn(CCc2ncnn2[C@H](C)[C@]2(OC(F)(F)F)CN2)n1	1.5
Cc1nnn(CCc2ncnn2[C@H](C)[C@@]2(OC(F)(F)F)CN2)n1	0.0

C12H13NO (±0.6 kcal/mol)

isomer	enthalpy above the lowest of these (kcal/mol)
CC(=O)/N=C/C=C/Cc1ccccc1	14.9
C=C/C=C/c1cccc(NC(C)=O)c1	6.9
Cc1ccc(-c2ccc(CO)[nH]2)cc1	0.0